Geometry (computed, gas phase, Å, at the energy minimum)

23
C11H10S2
C 0.03 -1.50 -0.81
C -1.23 0.68 -0.70
C 1.76 2.98 -0.45
H -0.57 -4.49 0.67
H 0.74 -1.02 -1.46
C -1.95 -1.39 0.55
C 1.73 2.76 0.90
S 2.77 3.47 2.12
C -0.06 1.54 -0.32
C 0.20 -2.83 -0.46
H -2.79 -0.83 0.94
H 2.50 3.62 -0.92
H -2.48 -3.20 1.57
C 0.74 2.29 -1.14
C -1.05 -0.77 -0.31
H -2.14 1.06 -0.25
C -1.78 -2.73 0.90
S 0.44 1.70 1.32
H 1.04 -3.39 -0.85
H 3.58 2.42 2.29
H 0.59 2.33 -2.21
H -1.35 0.76 -1.78
C -0.71 -3.45 0.40

Structure: Sc1ccc(Cc2ccccc2)s1

33
C8H19NO3SSi
H -0.88 1.77 4.12
H -2.21 -2.02 -0.53
H 1.53 -0.11 -0.96
C -2.30 -1.22 -1.27
H 2.00 1.37 1.10
S 0.54 2.37 2.52
H -1.38 0.47 -3.96
Si -0.63 -0.79 -1.98
O 0.31 3.51 1.69
C 1.62 -1.38 1.29
H -1.65 2.52 2.83
H 0.23 0.99 -3.48
H 0.27 -0.55 2.73
O 0.66 -1.54 0.25
C -0.75 0.69 -3.10
C 0.54 -0.36 -0.55
H 1.97 -0.15 3.02
H -0.93 0.61 0.70
H 2.60 -1.16 0.85
C 1.21 -0.27 2.25
H -0.55 -2.55 -3.71
H 0.02 1.73 -0.30
H 0.21 -3.10 -2.21
C 0.07 0.82 0.30
H 1.08 -2.01 -3.30
N -0.92 1.88 3.12
C 0.10 -2.25 -2.89
H -2.98 -1.56 -2.05
O 1.46 2.42 3.62
C 1.03 1.02 1.47
H -1.19 1.55 -2.59
H 1.68 -2.33 1.80
H -2.76 -0.36 -0.78

Structure: C[Si](C)(C)[C@H]1C[C@@H](S(N)(=O)=O)CCO1

23
C11H9FO2
C 0.16 1.68 2.70
H 1.91 -0.21 -2.03
H -1.02 0.15 1.77
H -2.25 -3.19 -0.68
H -2.07 -3.25 -2.43
O -3.33 -1.82 -1.79
C -2.15 -2.58 -1.58
C 1.78 1.52 0.45
C 1.28 2.48 2.57
C -0.15 0.79 1.68
C 0.34 -0.24 -0.52
C 0.65 0.70 0.55
H 2.41 1.47 -0.43
H -0.46 1.76 3.59
C 2.10 2.42 1.46
C -0.93 -1.75 -1.51
H 2.96 3.06 1.39
F 1.58 3.34 3.55
C 0.14 -1.57 -2.31
H -3.40 -1.18 -1.08
O -0.83 -0.95 -0.40
C 0.97 -0.59 -1.68
H 0.32 -2.06 -3.25

Structure: OCc1ccc(-c2ccc(F)cc2)o1

27
C10H12N2O3
H 1.17 1.56 -0.26
H 3.45 0.82 0.38
H -2.12 4.91 -0.04
H -1.73 3.45 -1.99
C 0.53 -1.70 0.38
H -3.43 3.58 -1.52
O 3.14 -3.80 1.74
O -1.20 1.32 -0.61
H -2.83 1.23 -1.89
O -2.01 -0.76 -0.42
H -1.22 3.62 0.39
C 2.85 -1.20 0.75
C 1.80 -2.12 0.74
H 1.44 -5.42 1.01
C 0.30 -0.37 0.02
H -0.32 -2.37 0.39
H -3.21 1.50 -0.17
H 3.83 -1.55 1.04
C 2.12 -3.53 1.14
C -2.53 1.76 -0.98
H 0.48 -4.29 0.14
C -2.45 3.24 -1.19
N 1.18 -4.47 0.83
N -2.14 3.90 0.08
C 1.35 0.54 0.02
C 2.63 0.12 0.38
C -1.09 0.01 -0.35

Structure: NCCOC(=O)c1cccc(C(N)=O)c1

34
C11H16N6O
H 2.47 2.63 0.27
N -0.31 -4.59 1.84
H 0.42 1.25 1.07
N 2.19 0.52 0.10
N -1.92 -2.63 2.95
C 0.49 2.11 -1.52
C -2.11 -3.90 3.23
N -0.11 -3.31 1.55
H -2.91 -4.15 3.91
H 0.43 -0.02 -1.68
H -2.32 1.06 -2.85
H 0.24 2.85 -0.75
C -0.64 -0.95 1.72
C 1.98 2.14 -1.75
C 2.66 1.80 -0.43
C -1.79 1.63 -2.09
H -0.15 1.69 -3.53
H -1.43 -5.94 2.90
H 2.26 1.40 -2.51
C 0.07 0.75 -0.98
N -1.39 0.74 -0.98
C -0.91 -2.40 2.10
C -0.50 2.26 -2.67
H -1.72 1.11 -0.09
C 0.75 0.49 0.35
H 0.85 -1.62 0.53
C -1.29 -4.89 2.68
O -1.34 -0.05 2.14
H 2.32 3.11 -2.10
H -2.47 2.40 -1.73
H 3.74 1.73 -0.56
H -0.64 3.29 -2.99
N 0.43 -0.79 0.91
H 2.67 0.31 0.96

Structure: O=C(N[C@H]1NCC[C@H]2CCN[C@@H]21)c1nccnn1

34
C11H16N6O
H 2.68 -0.19 -0.72
C -0.06 -1.61 0.50
C -2.60 4.00 -1.84
H -1.38 -2.23 2.96
H 0.92 -2.34 3.06
N -0.12 0.14 -1.23
C -1.42 2.13 -1.54
H 1.10 0.02 1.18
H 1.42 -2.65 -1.63
N -0.26 2.78 -1.41
H -3.54 4.51 -2.02
H -0.66 -1.80 -1.57
N 1.41 -1.65 -1.48
C -1.37 0.62 -1.41
H -0.03 -2.71 0.56
C -0.94 -1.29 2.62
H 0.63 0.81 -1.17
C -1.40 4.72 -1.72
C 1.09 -1.06 1.33
O -2.37 -0.05 -1.48
C 2.55 -1.27 -0.63
H 0.99 -0.63 3.47
H 2.42 -2.72 0.97
N -2.62 2.69 -1.75
N -1.19 -1.04 1.19
H -2.08 -1.39 0.88
C 0.60 -1.35 2.75
N -0.25 4.11 -1.51
H -1.37 5.80 -1.79
C 2.41 -1.63 0.85
C 0.10 -1.26 -0.98
H -1.37 -0.48 3.22
H 3.44 -1.73 -1.07
H 3.26 -1.23 1.41

Structure: O=C(N[C@H]1NCC[C@@H]2CCN[C@H]21)c1nccnn1